## Computed conformers of CC(=O)O/N=C/CC(=O)N(/C=N\O)c1nnncc1[P@@](C)CNO (isolated molecules, atoms numbered as in the SMILES, hydrogens last, ±0.4 kJ/mol)

conformer	shape	ΔE (kJ/mol)
1	C1-C2-O4-N5 -178°; C2-O4-N5-C6 -174°; N5-C6-C7-C8 -128°; C6-C7-C8-O9 11°; C7-C8-N10-C11 -173°; hydrogen bond O24-H···O9 2.00 Å	0.00
2	C1-C2-O4-N5 173°; C2-O4-N5-C6 142°; N5-C6-C7-C8 115°; C6-C7-C8-O9 46°; C7-C8-N10-C11 -22°; hydrogen bond O24-H···O3 1.93 Å	4.98
3	C1-C2-O4-N5 -21°; C2-O4-N5-C6 170°; N5-C6-C7-C8 -26°; C6-C7-C8-O9 90°; C7-C8-N10-C11 -27°; hydrogen bond O24-H···O3 2.11 Å	16.10
4	C1-C2-O4-N5 180°; C2-O4-N5-C6 -180°; N5-C6-C7-C8 -129°; C6-C7-C8-O9 -25°; C7-C8-N10-C11 -7°	23.60
5	C1-C2-O4-N5 179°; C2-O4-N5-C6 -178°; N5-C6-C7-C8 -124°; C6-C7-C8-O9 46°; C7-C8-N10-C11 24°	30.71